## Bonds broken and formed (calculated, gas phase, 298.15 K, bond dissociation enthalpies in kcal/mol, from a machine-learned potential, ±0.6 kcal/mol)

N#Cc1ccc(C2=CCCS2(=O)=O)cc1 + BrBr (bromine) -> N#Cc1ccc(Br)cc1 + O=S1(=O)CCC=C1Br; broken C-C in N#Cc1ccc(C2=CCCS2(=O)=O)cc1 123.2, Br-Br in BrBr (bromine) 46.0; formed C-Br in N#Cc1ccc(Br)cc1 81.7, C-Br in O=S1(=O)CCC=C1Br 83.1; ΔH 169.2 - 164.8 = 4.4 kcal/mol

NC(=O)C1=CCCS1(=O)=O + Cl (hydrogen chloride) -> NC(=O)Cl + O=S1(=O)C=CCC1; broken C-C in NC(=O)C1=CCCS1(=O)=O 106.8, Cl-H in Cl (hydrogen chloride) 103.0; formed C-Cl in NC(=O)Cl 84.4, C-H in O=S1(=O)C=CCC1 117.0; ΔH 209.8 - 201.4 = 8.4 kcal/mol

Nc1ccc(C2=CCCS2(=O)=O)cc1 + Br (hydrogen bromide) -> NBr + O=S1(=O)CCC=C1c1ccccc1; broken N-C in Nc1ccc(C2=CCCS2(=O)=O)cc1 105.2, Br-H in Br (hydrogen bromide) 87.2; formed N-Br in NBr 52.1, C-H in O=S1(=O)CCC=C1c1ccccc1 113.0; ΔH 192.4 - 165.1 = 27.3 kcal/mol